**Computed isomers (gas phase, 298.15 K)**

**C3H6N2O6S (±0.5 kcal/mol)**

isomer: enthalpy above the lowest of these (kcal/mol)
- O=C(O)CNS(=O)(=O)C[N+](=O)[O-]: 4.7
- O=C(O)CS(=O)(=O)NC[N+](=O)[O-]: 0.0

**C8H15NO2 (±0.2 kcal/mol)**

- C[C@H]1CCC[C@@](N)(C(=O)O)C1: 0.0
- C[C@H]1CCC[C@](N)(C(=O)O)C1: 0.5

**C10H8N2O2 (±0.6 kcal/mol)**

- N#CC(=O)CC(=O)c1ccc(N)cc1: 3.1
- N#CCC(=O)C(=O)c1ccc(N)cc1: 0.0
- N#CCC(=O)CC(=O)c1ccncc1: 5.4

**C11H15N (±0.2 kcal/mol)**

- CC/C=C\Cc1ccc(N)cc1: 1.3
- CC/C=C/Cc1ccc(N)cc1: 0.0

**C8H15NO4 (±0.6 kcal/mol)**

- CC(=O)O[C@H](N)C(=O)OCC(C)C: 7.3
- COC(=O)[C@H](N)C(=O)OCC(C)C: 15.0
- CC(C)(C)COC(=O)OCC(N)=O: 0.0
- CC(C)(C)COC(=O)[C@H](N)C(=O)O: 1.8

**C9H9F3N2O (±0.7 kcal/mol)**

- N[C@H](NC(=O)c1ccccc1)C(F)(F)F: 0.0
- NCNC(=O)c1cccc(C(F)(F)F)c1: 1.1

**C6H9NO3 (±0.5 kcal/mol)**

- COCCC(=O)OCC#N: 22.1
- N#CCCOC(=O)CCO: 5.4
- C=CCC(=O)OCC(N)=O: 0.0

**C10H11N (±0.2 kcal/mol)**

- Cc1ccc(/C=C/C=N)cc1: 0.0
- Cc1ccc(/C=C\C=N)cc1: 3.2